**Enthalpies of isomers (calculated, isolated molecules, 298.15 K)**

C10H19NO2S (±1 kJ/mol)

isomer: relative enthalpy (kJ/mol)
NS(=O)(=O)[C@@H]1CC[C@@H]2CCCCC[C@@H]21: 14
NS(=O)(=O)[C@@H]1CC[C@H]2CCCCC[C@@H]21: 15
NS(=O)(=O)[C@@H]1CC[C@@H]2CCCCC[C@H]21: 1
NS(=O)(=O)[C@@H]1CC[C@H]2CCCCC[C@H]21: 0

C7H12O2 (±0.8 kJ/mol)

CC[C@@H]1C[C@H](C)C(=O)O1: 0
CC[C@@H]1C[C@@H](C)C(=O)O1: 3

C10H21NOSi (±1 kJ/mol)

CO/C(C[Si](C)(C)C)=N/CC1CC1: 0
CO/C(C[Si](C)(C)C)=N\CC1CC1: 18

C9H19FOSi (±0.9 kJ/mol)

C[Si](C)(C)[C@@H]1[C@@H](CO)CC[C@@H]1F: 0
C[Si](C)(C)[C@@H]1[C@@H](CO)CC[C@H]1F: 2
C[Si](C)(C)[C@@H]1[C@H](CO)CC[C@@H]1F: 7
C[Si](C)(C)[C@@H]1[C@H](CO)CC[C@H]1F: 13

C12H12ClNO3 (±3 kJ/mol)

O=C1NC(=O)[C@@H](c2ccc(Cl)cc2)[C@@H]1CCO: 0
CC(=O)CCC(=O)O/N=C/c1ccc(Cl)cc1: 211
C=C(CO/C=C\CCl)c1ccc([N+](=O)[O-])cc1: 487

C7H15NO (±0.8 kJ/mol)

CC(C)C/N=C\CCO: 28
CC(C)C/N=C/CCO: 0

C9H13NO3 (±1 kJ/mol)

C=C(C)[C@@H]1C(=O)NC(=O)[C@H]1COC: 0
C=C(C)[C@@H]1C(=O)NC(=O)[C@@H]1COC: 11

C9H12N4O3 (±3 kJ/mol)

Nc1ccc(CNC(=O)[C@@H](N)[N+](=O)[O-])cc1: 256
O=C(O)[C@@]1(NO)CCNc2nccnc2C1: 167
COC(=O)N1CCCc2nnc(OC)nc21: 135
CC(=O)Nc1cc(C(C)C)nc([N+](=O)[O-])n1: 246
CO[C@@H]1CCN[C@@H]1C(=O)Oc1ccnnn1: 314
Nc1ccc([C@@H](N)C(=O)NC[N+](=O)[O-])cc1: 255
COC(=O)c1nc(C(N)=O)cc(N(C)C)n1: 0
NC(=O)N[C@@H](C=O)c1cncnc1CCO: 28